Electron affinities of radicals (calculated, gas phase, 298.15 K, machine-learned potential, ±2 kJ/mol)

| radical | anion | electron affinity (kJ/mol) |
| --- | --- | --- |
| [O]C1CN(S)CCO1 | [O-]C1CN(S)CCO1 | 246 |
| OC1CN([S])CCO1 | OC1CN([S-])CCO1 | 170 |
| C=CC1[N]CN(C#N)CC1C(C)(C)CN | C=CC1[N-]CN(C#N)CC1C(C)(C)CN | 197 |
| [C]#Cc1ccc(C2CC2)nn1 | [C-]#Cc1ccc(C2CC2)nn1 | 338 |
| C[Si](C)(C)c1ccccc1Oc1cc(C#N)ccc1[NH] | C[Si](C)(C)c1ccccc1Oc1cc(C#N)ccc1[NH-] | 255 |
| c1cc2c(s1)CC[N]C2 | c1cc2c(s1)CC[N-]C2 | 103 |
| [C]#Cc1nnsc1C#N | [C-]#Cc1nnsc1C#N | 401 |
| [C]#CC1CC(NC(C)=O)CO1 | [C-]#CC1CC(NC(C)=O)CO1 | 358 |
| C#CC1CC([N]C(C)=O)CO1 | C#CC1CC([N-]C(C)=O)CO1 | 292 |
| C#CC1CC(NC([CH2])=O)CO1 | C#CC1CC(NC([CH2-])=O)CO1 | 170 |
| CC(C)(C)C=C[C](F)C=O | CC(C)(C)C=C[C-](F)C=O | 182 |
| [CH2]C(=O)NC1CCCC(NC(C)=O)O1 | [CH2-]C(=O)NC1CCCC(NC(C)=O)O1 | 206 |
| CC(=O)[N]C1CCCC(NC(C)=O)O1 | CC(=O)[N-]C1CCCC(NC(C)=O)O1 | 313 |